Calculated bond strengths of O=[N+]([O-])OCCCO (gas phase, 298.15 K, some bonds left out, machine-learned potential, ±0.02 eV):

| bond | radicals formed | bond dissociation enthalpy (eV) |
| --- | --- | --- |
| C-O | [O][N+](=O)[O-] + [CH2]CCO | 3.650 |
| C-C | [CH2]O[N+](=O)[O-] + [CH2]CO | 3.953 |
| C-C | [CH2]CO[N+](=O)[O-] + [CH2]O | 3.817 |
| C-O | [CH2]CCO[N+](=O)[O-] + hydroxyl radical, [OH] | 4.121 |
| C-H | O=[N+]([O-])OC[CH]CO + hydrogen atom, [H] | 4.373 |
| C-H | O=[N+]([O-])OCC[CH]O + hydrogen atom, [H] | 4.137 |
| O-H | [O]CCCO[N+](=O)[O-] + hydrogen atom, [H] | 4.576 |
| N-O | O=[N+][O-] + [O]CCCO | 1.798 |